**Computed proton affinities of C=Cc1ccnc(C#N)c1 (gas phase, 298.15 K, ±2 kJ/mol)**

ion formed	atom	proton affinity (kJ/mol)
C=Cc1cc[nH+]c(C#N)c1	N	893
C=Cc1ccnc(C#[NH+])c1	N	807